# Isomers, calculated (gas phase, 298.15 K)

## C15H23N5 (±0.013 eV)

{"isomer": "CN(C[C@@H]1Cc2cnnnc21)[C@]12CCCC[C@@H]1NCC2", "enthalpy_above_the_lowest_of_these_ev": 0.198}
{"isomer": "CN(C[C@@H]1Cc2cnnnc21)[C@@]12CCCC[C@@H]1NCC2", "enthalpy_above_the_lowest_of_these_ev": 0.000}
{"isomer": "CN(C[C@@H]1Cc2cnnnc21)[C@@]12CCCC[C@H]1NCC2", "enthalpy_above_the_lowest_of_these_ev": 0.177}
{"isomer": "CN(C[C@@H]1Cc2cnnnc21)[C@]12CCCC[C@H]1NCC2", "enthalpy_above_the_lowest_of_these_ev": 0.076}

## C11H14N2O2 (±0.011 eV)

{"isomer": "C=Cc1ccc(NC)cc1/C(=N/O)OC", "enthalpy_above_the_lowest_of_these_ev": 0.076}
{"isomer": "C=Cc1ccc(NC)cc1/C(=N\\O)OC", "enthalpy_above_the_lowest_of_these_ev": 0.000}

## C6H9F3O4 (±0.02 eV)

{"isomer": "CC(=O)COCOCOC(F)(F)F", "enthalpy_above_the_lowest_of_these_ev": 0.680}
{"isomer": "O=C(O)CCOCOCC(F)(F)F", "enthalpy_above_the_lowest_of_these_ev": 0.000}

## C12H19F3N2O3S2 (±0.014 eV)

{"isomer": "CC(=O)N[C@@]1(NO)C[C@H]2C[C@@H](OC(F)(F)F)[C@@H](C)[C@@H]2[C@@H](S)S1", "enthalpy_above_the_lowest_of_these_ev": 0.000}
{"isomer": "CC(=O)N[C@@]1(NO)C[C@@H]2C[C@@H](OC(F)(F)F)[C@@H](C)[C@@H]2[C@H](S)S1", "enthalpy_above_the_lowest_of_these_ev": 0.044}
{"isomer": "CC(=O)N[C@@]1(NO)C[C@@H]2C[C@H](OC(F)(F)F)[C@@H](C)[C@H]2[C@H](S)S1", "enthalpy_above_the_lowest_of_these_ev": 0.156}
{"isomer": "CC(=O)N[C@@]1(NO)C[C@@H]2C[C@@H](OC(F)(F)F)[C@@H](C)[C@@H]2[C@@H](S)S1", "enthalpy_above_the_lowest_of_these_ev": 0.099}